Tautomers, computed (gas phase, 298.15 K, machine-learned potential, ±0.4 kcal/mol)

{"tautomer_a": "CCCNOC(C)=O", "tautomer_b": "C=C(O)ONCCC", "delta_h_a_to_b_kcal_per_mol": 25.5, "delta_g_a_to_b_kcal_per_mol": 26.2}
{"tautomer_a": "COCCNOC(C)=O", "tautomer_b": "C=C(O)ONCCOC", "delta_h_a_to_b_kcal_per_mol": 23.6, "delta_g_a_to_b_kcal_per_mol": 24.1}
{"tautomer_a": "O=[N+]([O-])CO", "tautomer_b": "[O-][N+](O)=CO", "delta_h_a_to_b_kcal_per_mol": 9.5, "delta_g_a_to_b_kcal_per_mol": 9.5}
{"tautomer_a": "CC(=O)CCOB(O)O", "tautomer_b": "C=C(O)CCOB(O)O", "delta_h_a_to_b_kcal_per_mol": 12.7, "delta_g_a_to_b_kcal_per_mol": 12.1}
{"tautomer_a": "CC(=O)CCOB(O)O", "tautomer_b": "CC(O)=CCOB(O)O", "delta_h_a_to_b_kcal_per_mol": 7.9, "delta_g_a_to_b_kcal_per_mol": 8.3}
{"tautomer_a": "CC(=O)COB(O)O", "tautomer_b": "C=C(O)COB(O)O", "delta_h_a_to_b_kcal_per_mol": 11.3, "delta_g_a_to_b_kcal_per_mol": 11.7}
{"tautomer_a": "CC(=O)COB(O)O", "tautomer_b": "CC(O)=COB(O)O", "delta_h_a_to_b_kcal_per_mol": 6.9, "delta_g_a_to_b_kcal_per_mol": 7.1}
{"tautomer_a": "CC(=O)NCOB(O)O", "tautomer_b": "CC(O)=NCOB(O)O", "delta_h_a_to_b_kcal_per_mol": 15.4, "delta_g_a_to_b_kcal_per_mol": 15.2}
{"tautomer_a": "CC(=O)NCOB(O)O", "tautomer_b": "C=C(O)NCOB(O)O", "delta_h_a_to_b_kcal_per_mol": 25.1, "delta_g_a_to_b_kcal_per_mol": 25.1}
{"tautomer_a": "COC(=O)COB(O)O", "tautomer_b": "COC(O)=COB(O)O", "delta_h_a_to_b_kcal_per_mol": 25.2, "delta_g_a_to_b_kcal_per_mol": 25.5}
{"tautomer_a": "O=C(O)CCOB(O)O", "tautomer_b": "OB(O)OCC=C(O)O", "delta_h_a_to_b_kcal_per_mol": 23.6, "delta_g_a_to_b_kcal_per_mol": 23.7}
{"tautomer_a": "O=[N+]([O-])COB(O)O", "tautomer_b": "[O-][N+](O)=COB(O)O", "delta_h_a_to_b_kcal_per_mol": 13.2, "delta_g_a_to_b_kcal_per_mol": 13.4}
{"tautomer_a": "CC(=N)OCC=O", "tautomer_b": "CC(=N)OC=CO", "delta_h_a_to_b_kcal_per_mol": 6.3, "delta_g_a_to_b_kcal_per_mol": 7.0}
{"tautomer_a": "CC(=N)OCCC(C)=O", "tautomer_b": "C=C(O)CCOC(C)=N", "delta_h_a_to_b_kcal_per_mol": 8.6, "delta_g_a_to_b_kcal_per_mol": 10.6}
{"tautomer_a": "CC(=N)OCCC(C)=O", "tautomer_b": "CC(=N)OCC=C(C)O", "delta_h_a_to_b_kcal_per_mol": 9.6, "delta_g_a_to_b_kcal_per_mol": 10.4}
{"tautomer_a": "CC(=N)OCOC(C)=O", "tautomer_b": "C=C(O)OCOC(C)=N", "delta_h_a_to_b_kcal_per_mol": 25.5, "delta_g_a_to_b_kcal_per_mol": 26.1}